Electron affinities of radicals (computed, isolated molecules, 298.15 K, ±0.5 kcal/mol)

radical,anion,electron affinity (kcal/mol)
CC(=O)C1CCC[C]1C#N,CC(=O)C1CCC[C-]1C#N,37.7
CC(=O)[C]1CCCC1C#N,CC(=O)[C-]1CCCC1C#N,47.5
[CH2]C(=O)C1CCCC1C#N,[CH2-]C(=O)C1CCCC1C#N,54.7